A distorted molecule: computed positions (Å), displacements from the relaxed shape (Å), forces (eV/Å, ±0.009) and work on the way back, half of force times distance (eV); atoms in the order of the SMILES, hydrogens last

## C/N=C(/Cc1ccc(N)cc1)C(=O)OC

29
positions, displacements, forces, work
C -0.711 3.004 2.300 0.081 0.035 -0.134 -0.863 2.603 8.451 0.556
N -0.932 2.700 1.074 -0.076 -0.051 0.075 0.661 0.496 -6.762 0.291
C -1.099 1.539 0.688 0.000 -0.056 0.151 -0.805 1.806 -7.446 0.613
C -1.165 1.336 -1.021 0.030 -0.018 -0.075 -0.867 -1.910 2.324 0.083
C -0.113 0.223 -1.381 0.104 -0.070 0.004 -1.623 4.155 -0.328 0.230
C -0.716 -0.998 -1.594 -0.097 0.028 -0.004 1.164 -1.312 0.396 0.076
C 0.227 -1.942 -1.824 -0.069 0.068 0.119 1.396 -3.934 -2.660 0.340
C 1.626 -1.598 -2.091 -0.019 0.098 0.009 -3.786 -8.076 -0.225 0.361
N 2.526 -2.628 -2.304 -0.054 0.065 0.094 2.081 -3.574 -4.516 0.385
C 2.110 -0.447 -1.995 0.054 -0.071 -0.102 3.578 8.794 1.064 0.270
C 1.247 0.555 -1.640 0.112 -0.043 -0.102 -4.054 -1.114 1.113 0.260
C -1.312 0.352 1.385 0.034 0.001 0.022 -2.810 -2.158 1.057 0.037
O -2.289 -0.340 1.417 0.082 -0.059 0.109 -2.795 -0.486 -1.498 0.182
O -0.360 0.066 2.105 -0.067 0.048 -0.008 6.149 -3.103 4.329 0.298
C -0.481 -1.389 2.924 -0.027 -0.185 0.075 1.209 5.529 0.298 0.517
H 0.310 3.185 2.675 0.063 0.050 -0.038 -0.174 -0.169 -0.764 -0.005
H -1.315 3.884 2.654 0.028 0.005 -0.006 0.781 -0.085 -0.719 -0.013
H -1.175 2.269 2.923 0.015 0.116 -0.116 0.223 -0.954 1.385 0.134
H -1.076 2.311 -1.526 -0.069 0.008 -0.083 0.112 -0.440 0.518 0.027
H -2.195 0.821 -1.238 0.018 -0.211 -0.063 1.734 1.386 0.377 0.142
H -1.763 -1.309 -1.512 -0.101 -0.021 -0.046 0.422 0.769 0.114 0.032
H -0.086 -3.071 -2.139 -0.048 -0.043 -0.042 0.861 2.719 1.057 0.101
H 2.167 -3.444 -3.018 -0.029 0.036 -0.124 0.657 2.571 2.532 0.120
H 3.380 -2.270 -2.889 -0.032 0.082 -0.037 -1.998 -0.676 1.724 0.028
H 3.157 -0.059 -2.043 0.056 0.060 -0.037 -0.695 -1.348 -0.446 0.052
H 1.452 1.552 -1.448 -0.020 -0.061 -0.073 0.958 1.647 0.100 0.063
H -0.576 -2.056 2.170 0.070 -0.030 0.005 -0.893 -2.186 -1.861 0.003
H 0.494 -1.403 3.393 0.012 -0.054 0.018 -0.074 -0.023 0.080 -0.001
H -1.277 -1.079 3.567 0.006 0.036 0.020 -0.549 -0.928 0.305 0.015

Sum of the work: 5.197 eV. Energy above the relaxed shape: 5.261 eV